**Calculated enthalpies of isomers (isolated molecules, 298.15 K, ±0.8 kJ/mol)**

**C5H9NO3**

isomer	relative enthalpy (kJ/mol)
COCC/C=C/[N+](=O)[O-]	0
COCC/C=C\[N+](=O)[O-]	8

**C5H7N3O**

isomer	relative enthalpy (kJ/mol)
CC(=O)N[N@@]1C[C@@H]1C#N	0
CC(=O)N[N@@]1C[C@H]1C#N	3

**C6H13N2O2P**

isomer	relative enthalpy (kJ/mol)
CP(C)CC(=O)O/N=C/CN	0
CP(C)CC(=O)O/N=C\CN	6

**C5H11NO**

isomer	relative enthalpy (kJ/mol)
CCNC(=O)CC	0
CN(C)C/C=C\O	144
CO/C(C)=C/CN	151
C=CN(C)COC	183
CCN1CCCO1	235